Enthalpies of isomers, computed (isolated molecules, 298.15 K, ±0.5 kcal/mol):

**C7H10O4**

| isomer | relative enthalpy (kcal/mol) |
| --- | --- |
| CC(=O)C/C=C(\O)CC(=O)O | 0.0 |
| COC(=O)/C=C/COC(C)=O | 7.2 |
| COC(=O)/C=C(\O)C[C@H]1CO1 | 30.9 |
| C=C[C@H](O)O/C=C/C(=O)OC | 33.6 |
| C=C(CO/C=C/C(=O)O)OC | 34.4 |

**C4H9NO3S**

| isomer | relative enthalpy (kcal/mol) |
| --- | --- |
| C[S@](=O)C[C@H](N)C(=O)O | 0.0 |
| C[S@](=O)COCC(N)=O | 12.9 |
| NS(=O)(=O)[C@H]1CC[C@H]1O | 14.1 |
| C=CCS(=O)(=O)NCO | 16.9 |
| CSCCCO[N+](=O)[O-] | 88.0 |

**C9H8FNO2**

| isomer | relative enthalpy (kcal/mol) |
| --- | --- |
| O=C1OC[C@H](c2ccncc2)[C@H]1F | 0.0 |
| O=C(O)[C@H]1N[C@@H]1c1ccc(F)cc1 | 3.8 |
| NC(=O)[C@H]1O[C@@H]1c1ccc(F)cc1 | 6.8 |
| O=C(O)[C@H]1CN1c1ccc(F)cc1 | 11.8 |
| O=CC/C(=N\O)c1ccc(F)cc1 | 36.3 |
| O=[N+]([O-])[C@H]1C[C@@H]1c1ccc(F)cc1 | 73.9 |